A distorted molecule: computed positions (Å), displacements from the relaxed shape (Å), forces (kcal/mol/Å, ±0.2) and work on the way back, half of force times distance (kcal/mol); atoms in the order of the SMILES, hydrogens last

COC(=O)/C=C(/C)c1ccc(N)cc1

atom x y z dx dy dz Fx Fy Fz work
C1 4.230 0.881 1.535 0.079 0.025 -0.085 -7.2 -106.6 235.6 11.6
O2 3.472 -0.305 1.295 0.044 0.022 0.019 -15.6 18.2 12.7 0.0
C3 2.172 -0.014 1.029 -0.016 0.081 0.242 -46.0 -50.6 -137.1 18.3
O4 1.619 1.009 0.590 -0.124 -0.009 -0.062 54.2 -15.7 63.8 5.3
C5 1.554 -1.367 0.456 0.004 0.014 0.003 -9.9 -6.0 24.6 0.0
C6 0.279 -1.545 -0.103 -0.046 0.015 -0.029 85.2 -25.0 26.2 2.5
C7 -0.049 -2.957 -0.362 0.063 -0.009 0.084 -28.4 -7.5 -134.9 6.5
C8 -0.710 -0.520 -0.353 -0.033 -0.024 -0.052 49.9 9.6 165.0 5.2
C9 -1.336 -0.283 -1.472 -0.046 0.074 0.075 -2.8 -63.2 -153.5 8.0
C10 -2.280 0.652 -1.678 -0.030 0.034 0.095 -6.2 -32.4 -128.0 6.5
C11 -2.679 1.445 -0.723 -0.032 -0.024 0.018 -45.6 79.2 11.2 0.1
N12 -3.706 2.380 -1.047 -0.044 -0.026 -0.104 5.5 55.4 183.7 10.4
C13 -2.057 1.345 0.468 0.001 0.027 -0.048 79.5 -72.4 80.6 2.9
C14 -0.982 0.279 0.839 0.102 -0.078 0.112 -133.9 70.8 -187.2 20.1
H15 5.240 0.638 1.987 0.123 0.124 0.010 -29.5 0.2 -22.6 1.9
H16 4.228 1.414 0.791 -0.040 -0.084 0.040 9.4 128.1 -180.5 9.2
H17 3.628 1.381 2.361 -0.001 -0.027 -0.036 26.3 0.1 -22.1 -0.4
H18 2.261 -2.275 0.519 0.080 -0.030 -0.093 -32.0 35.1 3.0 1.9
H19 -0.420 -3.152 -1.582 -0.012 -0.163 -0.087 26.1 19.9 66.6 4.7
H20 0.621 -3.749 -0.250 -0.059 -0.074 0.030 45.6 -11.0 9.9 0.8
H21 -0.901 -3.363 0.042 0.087 -0.131 -0.096 -55.0 -1.7 37.9 4.1
H22 -1.117 -0.921 -2.485 -0.121 0.079 -0.118 -2.8 30.3 65.1 2.5
H23 -2.652 0.765 -2.752 0.046 0.047 0.001 6.2 -3.1 39.3 -0.1
H24 -3.742 2.739 -1.912 0.028 0.041 -0.013 7.5 25.9 -90.3 -1.2
H25 -3.651 3.348 -0.314 -0.028 0.152 0.006 -5.6 -89.6 -64.8 6.9
H26 -2.344 1.959 1.265 0.020 -0.004 -0.065 -9.9 23.3 24.3 0.9
H27 -0.677 0.246 1.789 -0.047 -0.021 0.087 35.0 -11.1 71.7 -2.4

Sum of the work: 126.4 kcal/mol. Energy above the relaxed shape: 131.9 kcal/mol